Conformers of CN(C)C=C=CCl (computed, isolated molecules, atoms numbered as in the SMILES, hydrogens last, machine-learned potential, ±0.4 kJ/mol)

conformer: shape; relative energy (kJ/mol)
- 1: C1-N2-C4-C5 -7°; 0.00
- 2: C1-N2-C4-C5 11°; 0.97

15
CN(C)C=C=CCl conformer 1, 0.00 kJ/mol
C -0.7428 1.2020 0.1551
N -0.8030 -0.2428 0.1828
C -1.4053 -0.7947 1.3809
C 0.3272 -0.8988 -0.2692
C 1.3752 -0.3324 -0.8397
C 2.3375 0.1882 -1.5415
Cl 2.2227 0.4209 -3.2761
H -0.4499 1.5336 -0.8384
H -1.7265 1.6028 0.3881
H -0.0161 1.5938 0.8779
H -1.4600 -1.8779 1.2941
H -0.8368 -0.5442 2.2845
H -2.4157 -0.4054 1.4871
H 0.3114 -1.9746 -0.1380
H 3.2822 0.5295 -1.1477

15
CN(C)C=C=CCl conformer 2, 0.97 kJ/mol
C 1.3876 0.1723 0.3454
N 0.4918 -0.3633 -0.6572
C 0.6704 -1.7791 -0.9183
C -0.8255 0.0539 -0.5643
C -1.2820 1.0203 0.2086
C -1.7528 2.0101 0.9069
Cl -2.4399 1.8001 2.5033
H 2.4071 -0.1167 0.1006
H 1.3189 1.2578 0.3504
H 1.1424 -0.1934 1.3499
H 0.0009 -2.0883 -1.7182
H 0.4673 -2.3943 -0.0338
H 1.6947 -1.9577 -1.2387
H -1.5126 -0.4635 -1.2237
H -1.7684 3.0417 0.5891